**Geometry, computed (gas phase, Å, at the energy minimum)**

C/N=C(\COC(F)(F)F)c1ccccc1, C10H10F3NO

Rotational constants (GHz): 0.963, 0.355, 0.276

25
C10H10F3NO
C 2.22 0.22 2.25
N 1.87 0.34 0.85
C 0.64 0.28 0.49
C -0.51 0.13 1.46
O -0.80 -1.27 1.57
C -1.88 -1.56 2.31
F -1.78 -1.09 3.56
F -3.00 -1.05 1.79
F -2.01 -2.87 2.37
C 0.32 0.37 -0.96
C -0.93 -0.00 -1.44
C -1.21 0.07 -2.80
C -0.25 0.54 -3.69
C 1.00 0.92 -3.21
C 1.29 0.83 -1.86
H 2.18 1.20 2.73
H 3.25 -0.13 2.31
H 1.59 -0.48 2.81
H -0.25 0.53 2.44
H -1.39 0.66 1.09
H -1.69 -0.39 -0.77
H -2.19 -0.23 -3.17
H -0.47 0.60 -4.75
H 1.75 1.28 -3.90
H 2.25 1.11 -1.47

CN(C)c1nccs1, C5H8N2S

Rotational constants (GHz): 3.418, 1.505, 1.064

16
C5H8N2S
C -1.13 1.21 1.23
N -0.27 0.95 0.11
C -0.69 1.50 -1.17
C 0.36 -0.27 0.05
N 0.88 -0.77 -1.03
C 1.49 -1.97 -0.75
C 1.43 -2.40 0.54
S 0.55 -1.26 1.48
H -1.40 2.27 1.23
H -0.61 1.01 2.16
H -2.05 0.61 1.21
H -0.98 2.53 -1.02
H 0.14 1.45 -1.87
H -1.54 0.94 -1.59
H 1.98 -2.50 -1.55
H 1.83 -3.29 0.97

O[C@H]1CCc2ncnc(C[C@H]3CCc4nnccc4C3)c2C1, C17H20N4O

Rotational constants (GHz): 0.483, 0.150, 0.137

42
C17H20N4O
O -2.01 -2.57 3.12
C -0.63 -2.31 2.99
C 0.13 -3.46 2.36
C 1.62 -3.13 2.33
C 1.90 -1.75 1.79
N 3.17 -1.51 1.42
C 3.42 -0.29 0.97
N 2.56 0.71 0.82
C 1.29 0.46 1.18
C 0.31 1.58 0.95
C -0.48 1.42 -0.35
C -1.45 2.57 -0.53
C -2.37 2.33 -1.73
C -1.61 1.88 -2.95
N -2.28 1.97 -4.10
N -1.72 1.57 -5.24
C -0.48 1.08 -5.21
C 0.27 0.97 -4.05
C -0.30 1.39 -2.86
C 0.45 1.34 -1.56
C 0.90 -0.78 1.69
C -0.52 -1.07 2.11
H -2.13 -3.34 3.67
H -0.19 -2.09 3.97
H -0.04 -4.38 2.92
H -0.25 -3.61 1.35
H 2.18 -3.85 1.73
H 2.04 -3.18 3.33
H 4.45 -0.09 0.68
H 0.88 2.51 0.91
H -0.39 1.65 1.79
H -1.06 0.49 -0.30
H -0.88 3.49 -0.68
H -2.05 2.71 0.37
H -3.09 1.55 -1.48
H -2.95 3.21 -1.98
H -0.09 0.77 -6.17
H 1.28 0.57 -4.08
H 1.06 0.44 -1.53
H 1.14 2.19 -1.52
H -0.94 -0.22 2.64
H -1.15 -1.24 1.24